Deprotonation enthalpies of C=CCC=Cc1cccc(CO)c1, computed (gas phase, 298.15 K, machine-learned potential, ±2 kJ/mol)

ion formed: atom, deprotonation enthalpy (kJ/mol)
- C=CCC=Cc1cccc(C[O-])c1: O, 1538.1